Computed conformers (isolated molecules, atoms numbered as in the SMILES, hydrogens last, machine-learned potential, ±0.004 eV)

**CC(=O)/C=C/COO**

conformer: shape, energy above the lowest (eV)
1: C1-C2-C4-C5 -1°; C4-C5-C6-O7 -132°; C5-C6-O7-O8 64°; C6-O7-O8-H16 119°, 0.000
2: C1-C2-C4-C5 0°; C4-C5-C6-O7 120°; C5-C6-O7-O8 -73°; C6-O7-O8-H16 106°, 0.005
3: C1-C2-C4-C5 1°; C4-C5-C6-O7 126°; C5-C6-O7-O8 171°; C6-O7-O8-H16 119°, 0.020
4: C1-C2-C4-C5 0°; C4-C5-C6-O7 122°; C5-C6-O7-O8 71°; C6-O7-O8-H16 -130°, 0.024
5: C1-C2-C4-C5 2°; C4-C5-C6-O7 125°; C5-C6-O7-O8 178°; C6-O7-O8-H16 -121°, 0.035

16
CC(=O)/C=C/COO conformer 1, 0.000 eV
C 2.014 1.383 -0.723
C 2.010 0.050 -0.019
O 3.034 -0.587 0.140
C 0.727 -0.492 0.484
C -0.450 0.128 0.372
C -1.727 -0.434 0.904
O -2.773 -0.385 -0.051
O -2.363 -1.262 -1.136
H 3.026 1.608 -1.044
H 1.660 2.167 -0.055
H 1.350 1.360 -1.587
H 0.803 -1.462 0.961
H -0.528 1.090 -0.121
H -1.587 -1.453 1.269
H -2.113 0.188 1.715
H -3.084 -1.900 -1.109

16
CC(=O)/C=C/COO conformer 2, 0.005 eV
C 0.399 1.362 2.045
C 0.114 1.819 0.636
O 0.219 2.987 0.317
C -0.303 0.821 -0.377
C -0.447 -0.486 -0.142
C -0.882 -1.465 -1.184
O 0.086 -2.482 -1.402
O 1.171 -1.858 -2.131
H 0.679 2.225 2.640
H 1.209 0.633 2.055
H -0.480 0.886 2.478
H -0.497 1.231 -1.362
H -0.240 -0.895 0.841
H -1.758 -2.023 -0.850
H -1.110 -0.967 -2.126
H 1.840 -1.788 -1.439

16
CC(=O)/C=C/COO conformer 3, 0.020 eV
C 2.040 1.367 1.113
C 1.922 0.948 -0.330
O 2.824 1.143 -1.123
C 0.682 0.280 -0.791
C -0.375 0.034 -0.012
C -1.626 -0.608 -0.510
O -1.859 -1.719 0.345
O -3.177 -2.211 -0.011
H 3.022 1.800 1.270
H 1.903 0.512 1.773
H 1.273 2.101 1.358
H 0.683 -0.001 -1.837
H -0.367 0.309 1.036
H -2.471 0.079 -0.431
H -1.524 -0.934 -1.546
H -2.950 -3.100 -0.304

16
CC(=O)/C=C/COO conformer 4, 0.024 eV
C 2.286 0.385 -0.807
C 1.074 0.480 -1.699
O 1.181 0.678 -2.894
C -0.273 0.333 -1.101
C -0.502 0.125 0.199
C -1.872 0.004 0.781
O -2.078 -1.234 1.446
O -1.281 -1.156 2.662
H 2.264 1.171 -0.053
H 2.305 -0.572 -0.286
H 3.179 0.488 -1.415
H -1.090 0.414 -1.808
H 0.320 0.046 0.898
H -2.074 0.817 1.482
H -2.632 0.012 0.001
H -0.806 -1.991 2.595

**CC(=O)/C=C\COO**

1: C1-C2-C4-C5 177°; C4-C5-C6-O7 178°; C5-C6-O7-O8 65°; C6-O7-O8-H16 111°, 0.000
2: C1-C2-C4-C5 179°; C4-C5-C6-O7 174°; C5-C6-O7-O8 70°; C6-O7-O8-H16 -160°, 0.026
3: C1-C2-C4-C5 138°; C4-C5-C6-O7 9°; C5-C6-O7-O8 78°; C6-O7-O8-H16 -101°; hydrogen bond O8-H···O3 1.76 Å, 0.038
4: C1-C2-C4-C5 -180°; C4-C5-C6-O7 -179°; C5-C6-O7-O8 -176°; C6-O7-O8-H16 -109°, 0.041

16
CC(=O)/C=C\COO conformer 1, 0.000 eV
C 0.672 -1.435 2.443
C 0.342 -0.416 1.386
O -0.074 0.693 1.671
C 0.549 -0.830 -0.019
C 0.248 -0.048 -1.063
C -0.324 1.334 -0.999
O -0.479 1.884 -2.297
O -1.475 1.063 -2.964
H 0.068 -2.331 2.294
H 1.717 -1.734 2.358
H 0.484 -1.021 3.428
H 0.961 -1.815 -0.194
H 0.423 -0.418 -2.066
H 0.357 2.022 -0.498
H -1.269 1.354 -0.455
H -2.199 1.697 -3.024

16
CC(=O)/C=C\COO conformer 2, 0.026 eV
C -2.597 -0.778 1.136
C -1.137 -0.561 0.838
O -0.270 -0.835 1.648
C -0.811 -0.000 -0.490
C 0.442 0.259 -0.888
C 1.691 0.033 -0.094
O 2.847 0.297 -0.866
O 2.835 1.749 -1.044
H -2.714 -1.201 2.129
H -3.133 0.170 1.070
H -3.033 -1.445 0.393
H -1.634 0.205 -1.162
H 0.603 0.673 -1.875
H 1.796 -1.010 0.201
H 1.705 0.633 0.817
H 3.409 1.810 -1.814

16
CC(=O)/C=C\COO conformer 3, 0.038 eV
C 2.441 0.457 0.493
C 1.021 0.664 0.038
O 0.436 1.702 0.282
C 0.459 -0.446 -0.778
C -0.748 -1.022 -0.747
C -1.939 -0.824 0.141
O -1.915 0.261 1.028
O -2.223 1.434 0.239
H 2.514 -0.461 1.076
H 3.090 0.341 -0.375
H 2.764 1.306 1.085
H 1.181 -0.870 -1.467
H -0.897 -1.839 -1.446
H -2.029 -1.705 0.784
H -2.839 -0.776 -0.478
H -1.317 1.779 0.126

16
CC(=O)/C=C\COO conformer 4, 0.041 eV
C 0.048 -2.722 -1.152
C -0.211 -1.378 -0.526
O -1.328 -1.027 -0.191
C 0.966 -0.501 -0.334
C 0.890 0.717 0.216
C -0.347 1.387 0.716
O 0.091 2.660 1.178
O -1.070 3.290 1.766
H -0.883 -3.270 -1.250
H 0.511 -2.593 -2.131
H 0.749 -3.286 -0.536
H 1.928 -0.877 -0.656
H 1.799 1.297 0.327
H -0.808 0.829 1.532
H -1.094 1.497 -0.072
H -1.244 3.977 1.113

**CN(c1cncnn1)C(C)(C)C**

1: C1-N2-C3-C4 -1°; C1-N2-C9-C10 111°, 0.000
2: C1-N2-C3-C4 -2°; C1-N2-C9-C10 8°, 0.002
3: C1-N2-C3-C4 148°; C1-N2-C9-C10 69°, 0.007

**COc1cccc(CCC(=O)O)c1**

1: C1-O2-C3-C4 -179°; C6-C7-C8-C9 84°; C7-C8-C9-C10 71°; C8-C9-C10-O11 25°; C9-C10-O12-H24 -178°, 0.000
2: C1-O2-C3-C4 -179°; C6-C7-C8-C9 -88°; C7-C8-C9-C10 -74°; C8-C9-C10-O11 -20°; C9-C10-O12-H24 178°, 0.000
3: C1-O2-C3-C4 1°; C6-C7-C8-C9 96°; C7-C8-C9-C10 -72°; C8-C9-C10-O11 -25°; C9-C10-O12-H24 178°, 0.024
4: C1-O2-C3-C4 1°; C6-C7-C8-C9 83°; C7-C8-C9-C10 72°; C8-C9-C10-O11 29°; C9-C10-O12-H24 -178°, 0.027
5: C1-O2-C3-C4 -180°; C6-C7-C8-C9 95°; C7-C8-C9-C10 -72°; C8-C9-C10-O11 -28°; C9-C10-O12-H24 177°, 0.029

**Nc1ccc([C@@H](NC2CC2)C(=O)O)cc1**

1: H16-N1-C2-C3 -156°; C4-C5-C6-N7 114°; C5-C6-N7-C8 -53°; C6-N7-C8-C9 -154°; C5-C6-C11-O12 -91°, 0.000
2: H16-N1-C2-C3 27°; C4-C5-C6-N7 103°; C5-C6-N7-C8 -178°; C6-N7-C8-C9 84°; C5-C6-C11-O12 -93°, 0.004
3: H16-N1-C2-C3 26°; C4-C5-C6-N7 105°; C5-C6-N7-C8 -145°; C6-N7-C8-C9 -154°; C5-C6-C11-O12 78°; hydrogen bond O13-H···N7 1.91 Å, 0.009
4: H16-N1-C2-C3 -157°; C4-C5-C6-N7 -80°; C5-C6-N7-C8 -145°; C6-N7-C8-C9 -157°; C5-C6-C11-O12 79°; hydrogen bond O13-H···N7 1.92 Å, 0.010
5: H16-N1-C2-C3 156°; C4-C5-C6-N7 119°; C5-C6-N7-C8 -59°; C6-N7-C8-C9 -153°; C5-C6-C11-O12 96°, 0.059

**CCc1ccc2nc(OC(C)=O)[nH]c2c1**

1: C1-C2-C3-C4 79°; N7-C8-O9-C10 -178°; C8-O9-C10-C11 -180°; hydrogen bond N13-H···O12 2.02 Å, 0.000
2: C1-C2-C3-C4 89°; N7-C8-O9-C10 179°; C8-O9-C10-C11 -180°; hydrogen bond N13-H···O12 2.02 Å, 0.001
3: C1-C2-C3-C4 -12°; N7-C8-O9-C10 -179°; C8-O9-C10-C11 180°; hydrogen bond N13-H···O12 2.02 Å, 0.052